A distorted molecule: calculated forces (eV/Å, ±0.009) and positions (Å); atoms in the order of the SMILES, hydrogens last

**N#Cc1ccc([C@@H]2CC[C@H](C=O)CC2)cc1**

Energy above the relaxed shape: 1.952 eV

atom  Fx (eV/Å)  Fy (eV/Å)  Fz (eV/Å)  x (Å)   y (Å)   z (Å)
N1    -1.435     -0.781     -2.054     -3.369  -1.630  -5.357
C2    1.824      1.206      3.132      -2.698  -1.338  -4.487
C3    0.624      -0.085     -3.384     -1.893  -0.867  -3.341
C4    -1.857     -1.407     1.415      -2.241  -1.186  -2.071
C5    1.604      1.727      -2.890     -1.458  -0.822  -0.984
C6    -0.530     -0.819     -0.269     -0.307  -0.022  -1.230
C7    -2.952     2.435      -2.058     0.618   0.381   -0.076
C8    1.008      -5.852     1.166      1.179   -0.719  0.602
C9    -3.380     -2.920     3.985      2.111   -0.307  1.721
C10   1.965      -0.825     -1.415     1.321   0.655   2.768
C11   0.483      -0.966     2.003      0.378   -0.182  3.563
O12   0.073      0.060      -0.533     -0.780  0.058   3.812
C13   1.042      -3.293     -1.441     0.653   1.815   2.019
C14   1.397      4.055      -2.080     -0.231  1.229   0.905
C15   -0.967     -1.535     1.803      -0.004  0.318   -2.583
C16   -2.383     -0.723     2.443      -0.695  -0.160  -3.659
H17   1.263      0.899      -0.304     -3.174  -1.804  -1.891
H18   -0.448     -0.601     2.474      -1.782  -1.111  -0.062
H19   0.044      0.677      0.097      1.427   0.945   -0.528
H20   1.182      0.803      -0.361     0.321   -1.359  1.033
H21   -0.623     1.420      1.155      1.693   -1.480  -0.124
H22   -1.122     1.455      -1.264     2.554   -1.210  2.340
H23   3.526      2.417      -1.704     2.915   0.178   1.415
H24   -0.823     0.024      -0.312     2.139   0.962   3.471
H25   -0.518     0.997      -1.084     0.879   -1.071  4.138
H26   -2.297     2.133      2.383      0.105   2.293   2.704
H27   0.775      0.505      -0.408     1.373   2.482   1.617
H28   0.613      -1.648     1.072      -0.617  2.155   0.282
H29   -0.839     -1.220     0.444      -1.117  0.811   1.284
H30   2.321      1.571      -0.314     0.866   0.811   -2.769
H31   0.436      0.295      -1.694     -0.426  0.051   -4.635